**Computed electron affinities of radicals (isolated molecules, 298.15 K, ±0.02 eV)**

| radical | anion | electron affinity (eV) |
| --- | --- | --- |
| [CH2]C(=O)C=CC=C | C=CC=CC([CH2-])=O | 2.103 |
| [CH2]C(=O)C=CC=CC=C | C=CC=CC=CC([CH2-])=O | 2.178 |